Electron affinities of radicals, computed (isolated molecules, 298.15 K, ±0.6 kcal/mol):

| radical | anion | electron affinity (kcal/mol) |
| --- | --- | --- |
| CCC[N]C(=O)c1cccc(N(C)C)c1 | CCC[N-]C(=O)c1cccc(N(C)C)c1 | 65.5 |